Computed positions (Å), displacements from the relaxed shape (Å), forces (eV/Å, ±0.009) and work on the way back, half of force times distance (eV), distorted molecules. Atoms in the order of the SMILES, hydrogens last

C[S@@](=O)/C=C\COC(F)(F)F

18
positions, displacements, forces, work
C -0.880 2.170 -2.382 -0.051 0.027 0.045 4.849 0.310 -4.273 0.216
S 0.661 1.703 -1.481 0.002 0.054 0.061 -0.057 -1.442 -5.035 0.193
O 0.403 2.042 -0.142 -0.076 -0.021 -0.011 -0.605 1.048 4.603 0.013
C 0.376 -0.054 -1.680 0.022 0.038 -0.031 0.023 -0.674 1.065 0.029
C 0.217 -0.879 -0.620 0.023 0.024 -0.017 0.005 1.068 0.067 -0.012
C 0.190 -0.620 0.896 0.020 -0.071 0.044 -3.873 0.326 -4.716 0.154
O 0.343 -1.835 1.462 0.019 -0.026 -0.076 0.810 -0.941 4.217 0.140
C 0.373 -1.651 2.858 0.037 0.073 -0.014 -2.770 -4.286 -0.190 0.206
F 1.321 -0.963 3.364 -0.026 0.016 0.032 1.089 1.131 -0.153 0.008
F 0.461 -2.930 3.377 -0.001 0.014 0.013 0.110 1.552 -0.717 -0.006
F -0.822 -1.175 3.332 -0.035 0.014 -0.031 1.259 -0.006 -0.752 0.010
H -0.777 3.223 -2.475 0.040 -0.007 -0.003 -0.558 0.901 0.230 0.015
H -1.628 1.781 -1.887 0.065 -0.010 -0.018 -3.964 -1.490 2.748 0.146
H -0.881 1.751 -3.447 -0.073 0.025 -0.015 0.198 0.440 1.431 0.012
H 0.375 -0.494 -2.680 0.008 -0.010 -0.022 0.050 0.409 0.193 0.004
H 0.056 -1.906 -0.816 0.005 0.052 -0.011 -0.109 -0.960 -0.413 0.023
H 0.881 0.061 1.072 -0.090 -0.068 -0.058 3.481 2.868 1.483 0.297
H -0.777 -0.151 1.117 0.002 -0.051 -0.021 0.064 -0.254 0.211 -0.004

Sum of the work: 1.444 eV. Energy above the relaxed shape: 1.399 eV

CP(C)CCCCF

22
positions, displacements, forces, work
C -1.127 -1.892 2.444 0.037 -0.098 -0.001 -1.276 5.594 1.594 0.299
P -0.006 -1.725 1.069 0.048 0.030 0.087 -0.056 0.112 -2.655 0.115
C -1.316 -2.176 -0.300 -0.039 0.046 0.008 4.516 -3.590 -1.713 0.177
C 0.059 0.182 0.679 0.073 0.113 -0.035 -3.184 -2.716 3.372 0.329
C 0.652 0.378 -0.633 -0.113 -0.092 -0.100 9.580 6.468 7.708 1.224
C 0.887 2.037 -0.680 0.022 0.055 0.010 -2.501 -4.382 -5.346 0.175
C 1.758 2.374 -1.890 0.139 -0.019 0.039 -17.504 6.964 1.735 1.249
F 0.900 2.030 -3.089 -0.034 0.064 -0.026 1.238 0.367 1.527 0.029
H -2.192 -1.208 2.171 -0.113 0.017 -0.104 2.906 -1.836 1.183 0.241
H -1.419 -2.863 2.637 0.009 -0.037 -0.039 -0.455 -1.983 0.418 -0.026
H -0.539 -1.416 3.421 0.106 -0.035 0.112 -1.859 -1.197 -2.316 0.207
H -0.885 -2.141 -1.432 -0.054 -0.003 -0.134 -0.763 0.089 2.748 0.164
H -1.534 -3.307 -0.139 0.037 -0.046 0.025 -0.133 2.088 -0.184 0.053
H -2.097 -1.532 -0.235 0.070 0.059 0.028 -2.635 1.570 0.305 0.042
H -1.137 0.419 0.705 -0.098 -0.035 0.040 2.877 0.134 0.123 0.141
H 0.642 0.551 1.611 0.189 0.039 0.012 -1.106 0.089 -1.847 0.114
H 1.873 0.060 -0.600 0.102 0.016 -0.114 -3.332 0.097 -0.185 0.159
H 0.247 0.052 -1.396 -0.042 0.000 0.025 -4.129 -3.069 -7.242 0.004
H 1.230 2.429 0.145 -0.148 0.018 -0.029 2.450 1.352 4.614 0.236
H -0.163 2.388 -0.675 -0.030 -0.035 0.047 0.635 0.485 -0.999 0.041
H 1.865 3.403 -1.990 0.148 -0.073 0.012 0.292 1.872 -0.101 0.047
H 2.484 1.978 -2.076 -0.126 0.039 -0.114 14.439 -8.509 -2.735 0.920

Sum of the work: 5.939 eV. Energy above the relaxed shape: 5.772 eV